Conformers (calculated, gas phase, atoms numbered as in the SMILES, hydrogens last, ±0.1 kcal/mol):

CC(=O)[C@]12C[C@H]1SCC[C@H]2CCO:

conformer: shape | relative energy (kcal/mol)
- 1: C1-C2-C4-C5 12°; C9-C10-C11-C12 -170°; C10-C11-C12-O13 62°; C11-C12-O13-H29 -75°; hydrogen bond O13-H···O3 1.97 Å | 0.00
- 2: C1-C2-C4-C5 160°; C9-C10-C11-C12 178°; C10-C11-C12-O13 58°; C11-C12-O13-H29 -175° | 1.65
- 3: C1-C2-C4-C5 10°; C9-C10-C11-C12 -170°; C10-C11-C12-O13 -77°; C11-C12-O13-H29 173° | 2.03
- 4: C1-C2-C4-C5 173°; C9-C10-C11-C12 -168°; C10-C11-C12-O13 63°; C11-C12-O13-H29 68° | 2.24

CC(=O)[C@]12C[C@H]1SCC[C@@H]2CCO:

- 1: C1-C2-C4-C5 9°; C9-C10-C11-C12 177°; C10-C11-C12-O13 -56°; C11-C12-O13-H29 -64° | 0.00
- 2: C1-C2-C4-C5 6°; C9-C10-C11-C12 61°; C10-C11-C12-O13 60°; C11-C12-O13-H29 -71° | 1.48
- 3: C1-C2-C4-C5 4°; C9-C10-C11-C12 62°; C10-C11-C12-O13 173°; C11-C12-O13-H29 175° | 2.05
- 4: C1-C2-C4-C5 134°; C9-C10-C11-C12 153°; C10-C11-C12-O13 46°; C11-C12-O13-H29 51°; hydrogen bond O13-H···O3 2.00 Å | 4.24
- 5: C1-C2-C4-C5 -69°; C9-C10-C11-C12 -56°; C10-C11-C12-O13 -48°; C11-C12-O13-H29 -47°; hydrogen bond O13-H···O3 1.99 Å | 4.65

CC(=O)[C@]12C[C@@H]1SCC[C@H]2CCO:

- 1: C1-C2-C4-C5 13°; C9-C10-C11-C12 -168°; C10-C11-C12-O13 178°; C11-C12-O13-H29 64° | 0.00
- 2: C1-C2-C4-C5 13°; C9-C10-C11-C12 -64°; C10-C11-C12-O13 -177°; C11-C12-O13-H29 -67° | 0.39
- 3: C1-C2-C4-C5 53°; C9-C10-C11-C12 -156°; C10-C11-C12-O13 -54°; C11-C12-O13-H29 71° | 0.39
- 4: C1-C2-C4-C5 -147°; C9-C10-C11-C12 -62°; C10-C11-C12-O13 -178°; C11-C12-O13-H29 -177° | 2.62
- 5: C1-C2-C4-C5 -148°; C9-C10-C11-C12 -62°; C10-C11-C12-O13 179°; C11-C12-O13-H29 62° | 2.76